Conformers of C=Cc1cc(S)no1 (computed, isolated molecules, atoms numbered as in the SMILES, hydrogens last, machine-learned potential, ±0.4 kJ/mol)

| conformer | shape | energy above the lowest (kJ/mol) |
| --- | --- | --- |
| 1 | C1-C2-C3-C4 -180°; C4-C5-S6-H13 179° | 0.0 |
| 2 | C1-C2-C3-C4 1°; C4-C5-S6-H13 180° | 3.3 |
| 3 | C1-C2-C3-C4 180°; C4-C5-S6-H13 0° | 5.2 |
| 4 | C1-C2-C3-C4 0°; C4-C5-S6-H13 2° | 8.6 |

13
C=Cc1cc(S)no1 conformer 1, 0.0 kJ/mol
C 2.591 0.299 -0.725
C 1.406 0.893 -0.562
C 0.216 0.206 -0.099
C -1.054 0.643 0.113
C -1.734 -0.520 0.562
S -3.419 -0.618 1.003
N -0.945 -1.565 0.615
O 0.306 -1.104 0.191
H 2.724 -0.751 -0.515
H 3.445 0.861 -1.072
H 1.278 1.946 -0.774
H -1.446 1.634 -0.026
H -3.370 -1.925 1.289

13
C=Cc1cc(S)no1 conformer 2, 3.3 kJ/mol
C -1.304 1.598 1.604
C -0.614 0.455 1.635
C -0.005 -0.153 0.467
C 0.072 0.180 -0.850
C 0.826 -0.880 -1.414
S 1.273 -1.037 -3.094
N 1.176 -1.775 -0.521
O 0.645 -1.312 0.684
H -1.735 2.008 2.504
H -1.453 2.147 0.685
H -0.474 -0.082 2.563
H -0.337 1.039 -1.348
H 1.930 -2.189 -2.915

13
C=Cc1cc(S)no1 conformer 3, 5.2 kJ/mol
C -2.292 1.232 0.758
C -1.136 1.239 0.089
C -0.209 0.125 0.066
C 0.990 -0.040 -0.555
C 1.381 -1.353 -0.176
S 2.821 -2.249 -0.601
N 0.497 -1.925 0.603
O -0.522 -0.983 0.760
H -2.603 0.370 1.330
H -2.945 2.091 0.739
H -0.831 2.105 -0.482
H 1.511 0.659 -1.181
H 3.339 -1.272 -1.351

13
C=Cc1cc(S)no1 conformer 4, 8.6 kJ/mol
C -1.157 1.401 1.721
C -0.855 1.509 0.425
C -0.149 0.488 -0.327
C 0.372 -0.732 -0.023
C 0.922 -1.172 -1.254
S 1.757 -2.664 -1.623
N 0.750 -0.297 -2.216
O 0.068 0.765 -1.626
H -0.888 0.526 2.297
H -1.682 2.192 2.233
H -1.131 2.390 -0.137
H 0.372 -1.240 0.923
H 1.620 -3.168 -0.394